**Bonds broken and formed, computed (gas phase, 298.15 K, bond dissociation enthalpies in kJ/mol, machine-learned potential, ±2 kJ/mol)**

CC(=O)C=CC=O + BrBr (bromine) → O=CBr + CC(=O)C=CBr: ΔH -23.6 kJ/mol
  broken: C-C in CC(=O)C=CC=O 398.3, Br-Br in BrBr (bromine) 192.5
  formed: C-Br in O=CBr 283.1, C-Br in CC(=O)C=CBr 331.3

c1cc(C2CC2)ncc1C1CC1 + Br (hydrogen bromide) → Brc1ccc(C2CC2)cn1 + C1CC1 (cyclopropane): ΔH 43.9 kJ/mol
  broken: C-C in c1cc(C2CC2)ncc1C1CC1 460.2, Br-H in Br (hydrogen bromide) 364.7
  formed: C-Br in Brc1ccc(C2CC2)cn1 326.3, C-H in C1CC1 (cyclopropane) 454.7

C=COC(C=CSC)CC + S (hydrogen sulfide) → CS (methanethiol) + C=COC(C)C=CSC: ΔH 26.0 kJ/mol
  broken: C-C in C=COC(C=CSC)CC 381.6, S-H in S (hydrogen sulfide) 380.5
  formed: C-S in CS (methanethiol) 311.1, C-H in C=COC(C)C=CSC 425.0